**Isomers of C12H22FN3O2S (calculated, isolated molecules, 298.15 K, from a machine-learned potential, ±0.3 kcal/mol)**

| isomer | ΔH relative to the lowest isomer listed (kcal/mol) |
| --- | --- |
| NN[C@@H]1[C@@](F)(CCO)CS[C@]2(N)CC[C@@H]3OCC[C@@]312 | 19.1 |
| NN[C@@H]1[C@@](F)(CCO)CS[C@@]2(N)CC[C@H]3OCC[C@]132 | 3.6 |
| NN[C@@H]1[C@@](F)(CCO)CS[C@@]2(N)CC[C@@H]3OCC[C@]312 | 1.2 |
| NN[C@@H]1[C@](F)(CCO)CS[C@@]2(N)CC[C@@H]3OCC[C@]312 | 0.0 |